**Computed geometry (gas phase, Å, at the energy minimum)**

22
C8H11NO2
H -0.1782 -1.5251 -1.6447
O 1.7251 1.4176 -0.5609
H 0.4389 -0.1109 1.4799
C -0.5042 -0.1302 0.9339
C -1.4104 0.8436 1.5353
H -0.3098 -2.2824 0.9088
C -2.1780 1.6449 2.0071
C -1.8219 -1.5644 -0.4443
H -2.0442 -2.5645 -0.8085
H 3.3977 2.5352 -0.4596
H -1.7628 -1.7234 1.7589
H 3.6590 0.8018 -0.1180
H -0.7070 1.1522 -0.8250
C -0.2732 0.1807 -0.5958
H -2.7578 -1.0061 -0.3847
N -0.9099 -0.8811 -1.3631
C -1.1120 -1.5437 0.9062
C 3.1424 1.5223 -0.7466
O 1.8493 -0.6880 -1.3314
H -2.8482 2.3510 2.4300
H 3.3997 1.3387 -1.7860
C 1.2054 0.2320 -0.8914

Structure: C#C[C@H]1CCN[C@@H]1C(=O)OC

20
C9H8N2O
C -1.4606 0.9218 -1.2561
C 0.4875 0.9128 2.7295
C -0.1511 0.9539 1.4984
H 2.5978 -1.6694 2.1513
H 1.9782 -0.0634 3.9313
H -0.2942 -1.8058 -3.9940
H 1.4523 -1.5895 -0.0444
C -0.4745 0.0839 -0.8151
C 1.1888 -0.8928 0.7378
N -0.1353 -0.8192 -1.8202
H -0.9219 1.6926 1.3235
H 0.2101 1.6176 3.5008
C 0.1916 0.0512 0.4872
C 1.8276 -0.9323 1.9717
O -0.9499 -1.1022 -4.0177
C 1.4811 -0.0316 2.9722
N -1.7325 0.5267 -2.5572
H -1.9825 1.7374 -0.7926
H -2.4047 0.9174 -3.1897
C -0.9077 -0.5088 -2.8168

Structure: Oc1nc(-c2ccccc2)c[nH]1